Conformers, computed (isolated molecules, atoms numbered as in the SMILES, hydrogens last, machine-learned potential, ±0.1 kcal/mol)

NC(=O)[C@H]1C[C@@H]1Oc1ccccc1

conformer: shape | relative energy (kcal/mol)
1: H14-N1-C2-O3 2°; N1-C2-C4-C5 154°; C5-C6-O7-C8 -151°; C6-O7-C8-C9 0° | 0.00
2: H14-N1-C2-O3 -7°; N1-C2-C4-C5 149°; C5-C6-O7-C8 84°; C6-O7-C8-C9 179° | 0.83

C=C[C@H]1C(=O)N[C@H]1CCO

1: C1-C2-C3-C4 134°; N6-C7-C8-C9 -77°; C7-C8-C9-O10 60°; C8-C9-O10-H21 178° | 0.00
2: C1-C2-C3-C4 133°; N6-C7-C8-C9 -74°; C7-C8-C9-O10 60°; C8-C9-O10-H21 68° | 0.53
3: C1-C2-C3-C4 129°; N6-C7-C8-C9 178°; C7-C8-C9-O10 64°; C8-C9-O10-H21 -178° | 1.23
4: C1-C2-C3-C4 133°; N6-C7-C8-C9 180°; C7-C8-C9-O10 62°; C8-C9-O10-H21 70° | 1.75

C=C[C@H]1C(=O)N[C@@H]1CCO

1: C1-C2-C3-C4 128°; N6-C7-C8-C9 73°; C7-C8-C9-O10 -59°; C8-C9-O10-H21 -72° | 0.00
2: C1-C2-C3-C4 128°; N6-C7-C8-C9 -174°; C7-C8-C9-O10 -65°; C8-C9-O10-H21 175° | 0.62
3: C1-C2-C3-C4 130°; N6-C7-C8-C9 68°; C7-C8-C9-O10 59°; C8-C9-O10-H21 69° | 0.81
4: C1-C2-C3-C4 132°; N6-C7-C8-C9 -178°; C7-C8-C9-O10 67°; C8-C9-O10-H21 -175° | 1.01

C(=C\C1CCCC1)/c1ccccc1

1: C1-C2-C3-C4 -123°; C2-C1-C8-C9 -171° | 0.00
2: C1-C2-C3-C4 -123°; C2-C1-C8-C9 -13° | 0.82
3: C1-C2-C3-C4 -114°; C2-C1-C8-C9 3° | 1.91

C=C[C@@H](C[C@@H](C=C)C(C)=O)c1ccc(C#N)cc1

1: C1-C2-C3-C4 -2°; C2-C3-C4-C5 -177°; C3-C4-C5-C6 64°; C4-C5-C6-C7 -127°; C4-C5-C8-C9 156° | 0.00
2: C1-C2-C3-C4 114°; C2-C3-C4-C5 176°; C3-C4-C5-C6 152°; C4-C5-C6-C7 -124°; C4-C5-C8-C9 140° | 0.49
3: C1-C2-C3-C4 -9°; C2-C3-C4-C5 -72°; C3-C4-C5-C6 174°; C4-C5-C6-C7 -125°; C4-C5-C8-C9 158° | 0.49
4: C1-C2-C3-C4 118°; C2-C3-C4-C5 -58°; C3-C4-C5-C6 175°; C4-C5-C6-C7 10°; C4-C5-C8-C9 158° | 1.54

N#CC[C@H](C=O)CB(O)O

1: C2-C3-C4-C5 -59°; C3-C4-C5-O6 -116°; C3-C4-C7-B8 53°; C4-C7-B8-O9 -117°; C7-B8-O9-H17 -178°; hydrogen bond O10-H···O6 1.92 Å | 0.00
2: C2-C3-C4-C5 175°; C3-C4-C5-O6 -3°; C3-C4-C7-B8 -82°; C4-C7-B8-O9 148°; C7-B8-O9-H17 -9° | 1.20
3: C2-C3-C4-C5 -60°; C3-C4-C5-O6 -130°; C3-C4-C7-B8 -179°; C4-C7-B8-O9 -145°; C7-B8-O9-H17 9° | 1.34